Computed bond dissociation enthalpy by substituent (isolated molecules, 298.15 K, ±0.02 eV)

substituent: molecule; product; bond dissociation enthalpy (eV)
- tert-butyl: CC(C)(C)c1nccc(CO)n1; CC(C)(C)c1n[c]cc(CO)n1 + [H]; 4.621
- methyl: Cc1nccc(CO)n1; Cc1n[c]cc(CO)n1 + [H]; 4.642
- allyl: C=CCc1nccc(CO)n1; C=CCc1n[c]cc(CO)n1 + [H]; 4.646
- amino: Nc1nccc(CO)n1; Nc1n[c]cc(CO)n1 + [H]; 4.649
- aminomethyl: NCc1nccc(CO)n1; NCc1n[c]cc(CO)n1 + [H]; 4.650
- ethynyl: C#Cc1nccc(CO)n1; C#Cc1n[c]cc(CO)n1 + [H]; 4.667
- mercapto: OCc1ccnc(S)n1; OCc1c[c]nc(S)n1 + [H]; 4.673
- formyl: O=Cc1nccc(CO)n1; O=Cc1n[c]cc(CO)n1 + [H]; 4.694
- cyano: N#Cc1nccc(CO)n1; N#Cc1n[c]cc(CO)n1 + [H]; 4.697
- chloro: OCc1ccnc(Cl)n1; OCc1c[c]nc(Cl)n1 + [H]; 4.698
- acetoxy: CC(=O)Oc1nccc(CO)n1; CC(=O)Oc1n[c]cc(CO)n1 + [H]; 4.701
- methylsulfonyl: CS(=O)(=O)c1nccc(CO)n1; CS(=O)(=O)c1n[c]cc(CO)n1 + [H]; 4.715

- dimethylamino: CC(=O)Nc1nc(N(C)C)co1; CC(=O)Nc1nc(N(C)C)[c]o1 + [H]; 4.772
- methoxy: COc1coc(NC(C)=O)n1; COc1[c]oc(NC(C)=O)n1 + [H]; 5.129
- methylthio: CSc1coc(NC(C)=O)n1; CSc1[c]oc(NC(C)=O)n1 + [H]; 5.136
- mercapto: CC(=O)Nc1nc(S)co1; CC(=O)Nc1nc(S)[c]o1 + [H]; 5.224
- acetamido: CC(=O)Nc1coc(NC(C)=O)n1; CC(=O)Nc1[c]oc(NC(C)=O)n1 + [H]; 5.274
- phenyl: CC(=O)Nc1nc(-c2ccccc2)co1; CC(=O)Nc1nc(-c2ccccc2)[c]o1 + [H]; 5.285
- isopropyl: CC(=O)Nc1nc(C(C)C)co1; CC(=O)Nc1nc(C(C)C)[c]o1 + [H]; 5.289
- H: CC(=O)Nc1ncco1; CC(=O)Nc1nc[c]o1 + [H]; 5.307
- methoxycarbonyl: COC(=O)c1coc(NC(C)=O)n1; COC(=O)c1[c]oc(NC(C)=O)n1 + [H]; 5.345
- acetyl: CC(=O)Nc1nc(C(C)=O)co1; CC(=O)Nc1nc(C(C)=O)[c]o1 + [H]; 5.345
- bromo: CC(=O)Nc1nc(Br)co1; CC(=O)Nc1nc(Br)[c]o1 + [H]; 5.377
- nitro: CC(=O)Nc1nc([N+](=O)[O-])co1; CC(=O)Nc1nc([N+](=O)[O-])[c]o1 + [H]; 5.408